# Calculated conformers (isolated molecules, atoms numbered as in the SMILES, hydrogens last, ±0.4 kJ/mol)

## NC[C@H]1CC[C@H](C(=O)O)C1

| conformer | shape | relative energy (kJ/mol) |
| --- | --- | --- |
| 1 | H11-N1-C2-C3 -177°; N1-C2-C3-C4 63°; C5-C6-C7-O8 -99°; C6-C7-O9-H21 -177° | 0.00 |
| 2 | H11-N1-C2-C3 -65°; N1-C2-C3-C4 -179°; C5-C6-C7-O8 -27°; C6-C7-O9-H21 176° | 0.05 |
| 3 | H11-N1-C2-C3 -58°; N1-C2-C3-C4 64°; C5-C6-C7-O8 -100°; C6-C7-O9-H21 -177° | 0.34 |
| 4 | H11-N1-C2-C3 -168°; N1-C2-C3-C4 -57°; C5-C6-C7-O8 -100°; C6-C7-O9-H21 -178° | 0.74 |
| 5 | H11-N1-C2-C3 -61°; N1-C2-C3-C4 -177°; C5-C6-C7-O8 -99°; C6-C7-O9-H21 -177° | 0.96 |

## NC[C@H]1CC[C@@H]([N+](=O)[O-])C1

| conformer | shape | relative energy (kJ/mol) |
| --- | --- | --- |
| 1 | H11-N1-C2-C3 174°; N1-C2-C3-C4 65°; C5-C6-N7-O8 -126° | 0.00 |
| 2 | H11-N1-C2-C3 175°; N1-C2-C3-C4 -179°; C5-C6-N7-O8 -128° | 0.42 |
| 3 | H11-N1-C2-C3 -173°; N1-C2-C3-C4 63°; C5-C6-N7-O8 -110° | 1.64 |
| 4 | H11-N1-C2-C3 -59°; N1-C2-C3-C4 65°; C5-C6-N7-O8 -135° | 1.97 |
| 5 | H11-N1-C2-C3 76°; N1-C2-C3-C4 -59°; C5-C6-N7-O8 38° | 2.05 |

## O=C(O)[C@H]1CC[C@H](C(=O)O)C1

| conformer | shape | relative energy (kJ/mol) |
| --- | --- | --- |
| 1 | O1-C2-O3-H12 0°; O1-C2-C4-C5 -98°; C6-C7-C8-O9 -89°; C7-C8-O10-H19 -177° | 0.00 |
| 2 | O1-C2-O3-H12 0°; O1-C2-C4-C5 -15°; C6-C7-C8-O9 -97°; C7-C8-O10-H19 -177° | 2.38 |

## O=C(O)[C@H]1CC[C@@H](C(=O)O)C1

| conformer | shape | relative energy (kJ/mol) |
| --- | --- | --- |
| 1 | O1-C2-O3-H12 2°; O1-C2-C4-C5 -111°; C6-C7-C8-O9 7°; C7-C8-O10-H19 -176° | 0.00 |
| 2 | O1-C2-O3-H12 1°; O1-C2-C4-C5 -89°; C6-C7-C8-O9 -112°; C7-C8-O10-H19 1°; hydrogen bond O10-H···O1 1.82 Å | 0.59 |
| 3 | O1-C2-O3-H12 1°; O1-C2-C4-C5 -99°; C6-C7-C8-O9 8°; C7-C8-O10-H19 -178° | 1.36 |
| 4 | O1-C2-O3-H12 1°; O1-C2-C4-C5 -106°; C6-C7-C8-O9 -13°; C7-C8-O10-H19 179° | 2.14 |

## O=C(O)[C@H]1CC[C@@H](c2ccccc2)C1

| conformer | shape | relative energy (kJ/mol) |
| --- | --- | --- |
| 1 | O1-C2-O3-H15 1°; O1-C2-C4-C5 -95°; C6-C7-C8-C9 -115° | 0.00 |
| 2 | O1-C2-O3-H15 -1°; O1-C2-C4-C5 -19°; C6-C7-C8-C9 55° | 2.46 |
| 3 | O1-C2-O3-H15 1°; O1-C2-C4-C5 -100°; C6-C7-C8-C9 -82° | 3.79 |
| 4 | O1-C2-O3-H15 -1°; O1-C2-C4-C5 -18°; C6-C7-C8-C9 4° | 5.44 |
| 5 | O1-C2-O3-H15 -1°; O1-C2-C4-C5 -18°; C6-C7-C8-C9 2° | 5.54 |

## O=[N+]([O-])[C@H]1CC[C@@H](c2ccccc2)C1

| conformer | shape | relative energy (kJ/mol) |
| --- | --- | --- |
| 1 | O1-N2-C4-C5 -74°; C6-C7-C8-C9 61° | 0.00 |
| 2 | O1-N2-C4-C5 -48°; C6-C7-C8-C9 -178° | 5.25 |
| 3 | O1-N2-C4-C5 -60°; C6-C7-C8-C9 -93° | 5.79 |
| 4 | O1-N2-C4-C5 -47°; C6-C7-C8-C9 -55° | 6.20 |
| 5 | O1-N2-C4-C5 -58°; C6-C7-C8-C9 56° | 6.44 |